## Vibrations, computed (gas phase, harmonic)

### CC(=O)c1ccc(CO)[nH]1, C7H9NO2

Harmonic vibrations (cm^-1): 40, 60, 91, 130, 147, 198, 283, 338, 378, 434, 516, 553, 610, 624, 656, 686, 751, 798, 873, 944, 968, 1000, 1011, 1048, 1054, 1067, 1125, 1199, 1250, 1270, 1344, 1357, 1396, 1417, 1467, 1470, 1478, 1485, 1514, 1536, 1611, 1719, 3044, 3050, 3099, 3122, 3167, 3245, 3260, 3640, 3832
Zero-point energy: 402.9 kJ/mol
Entropy at 298.15 K (vibrations below 60 cm^-1 counted as 60): 417.3 J/(mol K)
Rotational constants (GHz): 2.947, 0.784, 0.642

### CC(=O)c1ccc(S)[nH]1, C6H7NOS

Harmonic vibrations (cm^-1): 60, 92, 134, 137, 178, 246, 278, 361, 497, 514, 549, 605, 643, 646, 692, 801, 881, 939, 957, 974, 1000, 1048, 1061, 1107, 1206, 1254, 1342, 1396, 1420, 1464, 1472, 1480, 1486, 1585, 1722, 2674, 3050, 3123, 3167, 3251, 3268, 3644
Zero-point energy: 313.4 kJ/mol
Entropy at 298.15 K (vibrations below 60 cm^-1 counted as 60): 399.4 J/(mol K)
Rotational constants (GHz): 3.690, 0.759, 0.635